# Computed acidities of ON=CCn1ncnc1Sc1ncc(NO)o1 (gas phase, 298.15 K, from a machine-learned potential, ±0.03 eV)

ion formed	atom	deprotonation enthalpy (eV)
ON=CCn1ncnc1Sc1ncc([N-]O)o1	N	14.504
[O-]N=CCn1ncnc1Sc1ncc(NO)o1	O	14.660
[O-]Nc1cnc(Sc2ncnn2CC=NO)o1	O	15.035